Heats of reaction, calculated (isolated molecules, 298.15 K, ±0.8 kcal/mol)

reaction: type; heat of reaction (kcal/mol); Gibbs energy of reaction (kcal/mol)
CN(C)c1cccc(C(F)(F)F)n1 + C (methane) ⇌ Cc1cccc(N(C)C)n1 + FC(F)F (fluoroform): exchange of groups with methane; 3.8; 1.7
CN(C)c1cccc(C(F)(F)F)n1 + ClCl (chlorine) ⇌ CN(CCl)c1cccc(C(F)(F)F)n1 + Cl (hydrogen chloride): chlorination of a saturated carbon; -32.1; -30.7
CN(C)c1cccc(C(F)(F)F)n1 + O[N+](=O)[O-] (nitric acid) ⇌ CN(C)c1nc(C(F)(F)F)ccc1[N+](=O)[O-] + O (water): nitration of the aromatic ring with nitric acid; -23.1; -20.9
CN(C)c1cccc(C(F)(F)F)n1 + ClCl (chlorine) ⇌ CN(C)c1cc(Cl)cc(C(F)(F)F)n1 + Cl (hydrogen chloride): chlorination of the aromatic ring; -29.1; -28.7
CN(C)c1cccc(C(F)(F)F)n1 + O[N+](=O)[O-] (nitric acid) ⇌ CN(C)c1cc([N+](=O)[O-])cc(C(F)(F)F)n1 + O (water): nitration of the aromatic ring with nitric acid; -27.0; -25.7
CN(C)c1cccc(C(F)(F)F)n1 + ClCl (chlorine) ⇌ CN(C)c1ccc(Cl)c(C(F)(F)F)n1 + Cl (hydrogen chloride): chlorination of the aromatic ring; -24.3; -23.7
CN(C)c1cccc(C=O)n1 + O (water) ⇌ CN(C)c1cccc(C(O)O)n1: hydration of the carbonyl group; -5.5; 5.9
CN(C)c1cccc(C=O)n1 + NO (hydroxylamine) ⇌ CN(C)c1cccc(C=NO)n1 + O (water): oxime formation; -13.0; -10.9
CN(C)c1cccc(C=O)n1 + ClCl (chlorine) ⇌ CN(CCl)c1cccc(C=O)n1 + Cl (hydrogen chloride): chlorination of a saturated carbon; -32.6; -31.3
CN(C)c1cccc(C=O)n1 + O[N+](=O)[O-] (nitric acid) ⇌ CN(C)c1nc(C=O)ccc1[N+](=O)[O-] + O (water): nitration of the aromatic ring with nitric acid; -23.5; -21.4
CN(C)c1cccc(C=O)n1 + ClCl (chlorine) ⇌ CN(C)c1nc(C=O)ccc1Cl + Cl (hydrogen chloride): chlorination of the aromatic ring; -24.9; -23.6
CN(C)c1cccc(C=O)n1 + [H][H] (hydrogen) ⇌ CN(C)c1cccc(CO)n1: hydrogenation of the C=O bond; -17.2; -8.6
CN(C)c1cccc(C=O)n1 + C#N (hydrogen cyanide) ⇌ CN(C)c1cccc(C(O)C#N)n1: addition of hydrogen cyanide to the carbonyl group; -12.7; -1.4
CN(C)c1cccc(C=O)n1 + ClCl (chlorine) ⇌ CN(C)c1cc(Cl)cc(C=O)n1 + Cl (hydrogen chloride): chlorination of the aromatic ring; -29.4; -29.0
CN(C)c1cccc(Cl)n1 + ClCl (chlorine) ⇌ CN(C)c1nc(Cl)ccc1Cl + Cl (hydrogen chloride): chlorination of the aromatic ring; -24.3; -23.1
CN(C)c1cccc(Cl)n1 + ClCl (chlorine) ⇌ CN(C)c1ccc(Cl)c(Cl)n1 + Cl (hydrogen chloride): chlorination of the aromatic ring; -26.3; -25.9
CN(C)c1cccc(Cl)n1 + O[N+](=O)[O-] (nitric acid) ⇌ CN(C)c1cc([N+](=O)[O-])cc(Cl)n1 + O (water): nitration of the aromatic ring with nitric acid; -28.3; -27.1
CN(C)c1cccc(Cl)n1 + ClCl (chlorine) ⇌ CN(CCl)c1cccc(Cl)n1 + Cl (hydrogen chloride): chlorination of a saturated carbon; -32.5; -31.2
CN(C)c1cccc(Cl)n1 + O[N+](=O)[O-] (nitric acid) ⇌ CN(C)c1nc(Cl)ccc1[N+](=O)[O-] + O (water): nitration of the aromatic ring with nitric acid; -24.0; -21.9
CN(C)c1cccc(N)n1 + O[N+](=O)[O-] (nitric acid) ⇌ CN(C)c1cc([N+](=O)[O-])cc(N)n1 + O (water): nitration of the aromatic ring with nitric acid; -30.5; -29.4
CN(C)c1cccc(N)n1 + ClCl (chlorine) ⇌ CN(CCl)c1cccc(N)n1 + Cl (hydrogen chloride): chlorination of a saturated carbon; -33.4; -32.3
CN(C)c1cccc(N)n1 + ClCl (chlorine) ⇌ CN(C)c1ccc(Cl)c(N)n1 + Cl (hydrogen chloride): chlorination of the aromatic ring; -29.8; -29.2
CN(C)c1cccc(N)n1 + O[N+](=O)[O-] (nitric acid) ⇌ CN(C)c1ccc([N+](=O)[O-])c(N)n1 + O (water): nitration of the aromatic ring with nitric acid; -35.4; -34.6
CN(C)c1cccc(N)n1 + ClCl (chlorine) ⇌ CN(C)c1nc(N)ccc1Cl + Cl (hydrogen chloride): chlorination of the aromatic ring; -24.9; -23.8
CN(C)c1cccc(S)n1 + ClCl (chlorine) ⇌ CN(C)c1cc(Cl)cc(S)n1 + Cl (hydrogen chloride): chlorination of the aromatic ring; -29.7; -29.3
CN(C)c1cccc(S)n1 + ClCl (chlorine) ⇌ CN(C)c1ccc(Cl)c(S)n1 + Cl (hydrogen chloride): chlorination of the aromatic ring; -28.2; -27.5
CN(C)c1cccc(S)n1 + O[N+](=O)[O-] (nitric acid) ⇌ CN(C)c1cc([N+](=O)[O-])cc(S)n1 + O (water): nitration of the aromatic ring with nitric acid; -29.2; -27.9
CN(C)c1cccc(S)n1 + ClCl (chlorine) ⇌ CN(CCl)c1cccc(S)n1 + Cl (hydrogen chloride): chlorination of a saturated carbon; -32.8; -31.6
CN(C)c1cccc(S)n1 + O[N+](=O)[O-] (nitric acid) ⇌ CN(C)c1nc(S)ccc1[N+](=O)[O-] + O (water): nitration of the aromatic ring with nitric acid; -25.0; -22.7
COC(=O)c1cccc(-c2ccccc2)n1 + ClCl (chlorine) ⇌ O=C(OCCl)c1cccc(-c2ccccc2)n1 + Cl (hydrogen chloride): chlorination of a saturated carbon; -28.1; -27.2
COC(=O)c1cccc(-c2ccccc2)n1 + ClCl (chlorine) ⇌ COC(=O)c1cccc(-c2ccccc2Cl)n1 + Cl (hydrogen chloride): chlorination of the aromatic ring; -27.0; -26.3
COC(=O)c1cccc(-c2ccccc2)n1 + O[N+](=O)[O-] (nitric acid) ⇌ COC(=O)c1cccc(-c2ccc([N+](=O)[O-])cc2)n1 + O (water): nitration of the aromatic ring with nitric acid; -30.5; -29.0
COC(=O)c1cccc(-c2ccccc2)n1 + O (water) ⇌ CO (methanol) + O=C(O)c1cccc(-c2ccccc2)n1: hydrolysis of the C(=O)-O bond; 1.8; 0.8
COC(=O)c1cccc(-c2ccccc2)n1 + O[N+](=O)[O-] (nitric acid) ⇌ COC(=O)c1ccc([N+](=O)[O-])c(-c2ccccc2)n1 + O (water): nitration of the aromatic ring with nitric acid; -22.8; -21.5
COC(=O)c1cccc(-c2ccccc2)n1 + ClCl (chlorine) ⇌ COC(=O)c1cc(Cl)cc(-c2ccccc2)n1 + Cl (hydrogen chloride): chlorination of the aromatic ring; -28.9; -28.4